Computed positions (Å) and forces (eV/Å, ±0.009), distorted molecules. Atoms in the order of the SMILES, hydrogens last

O=N[C@H](CC(=O)O)Cc1ccc([N+](=O)[O-])cc1

Energy above the relaxed shape: 1.536 eV

27
positions, forces
O 2.381 1.209 1.379 0.171 0.364 -1.702
N 2.227 1.510 0.198 -1.261 0.038 2.317
C 0.780 2.015 -0.088 1.852 0.905 0.055
C -0.106 2.180 1.156 1.808 -4.538 1.651
C -1.426 2.729 0.864 0.354 0.726 -0.624
O -2.467 2.170 0.620 0.357 0.251 0.273
O -1.232 4.063 0.782 -1.123 0.106 0.030
C 0.353 1.151 -1.250 -3.809 -1.549 3.651
C 0.166 -0.332 -0.795 2.033 2.281 -1.691
C -1.006 -0.825 -0.306 -1.027 1.311 -0.572
C -1.183 -2.131 -0.044 1.000 -2.868 1.286
C -0.053 -3.021 -0.099 -1.620 4.311 -1.113
N -0.204 -4.373 0.251 -0.595 0.585 -0.039
O -1.250 -4.822 0.637 -1.884 0.050 0.533
O 0.777 -5.010 0.123 3.365 -2.658 -0.283
C 1.137 -2.475 -0.601 2.365 -2.839 -0.084
C 1.274 -1.141 -0.987 -2.741 -2.089 1.729
H 0.984 2.981 -0.539 0.097 0.465 0.064
H -0.256 1.053 1.500 0.221 2.290 -0.255
H 0.453 2.716 1.995 -0.868 -0.584 -1.354
H -2.115 4.385 0.595 -0.305 0.707 -0.201
H -0.636 1.565 -1.487 0.265 -0.261 -0.781
H 1.048 1.196 -1.988 1.749 0.328 -2.306
H -1.838 -0.151 -0.242 -0.345 0.177 0.174
H -2.126 -2.486 0.335 -0.079 -0.203 -0.082
H 2.053 -3.215 -0.712 -2.042 1.716 0.291
H 2.194 -0.811 -1.281 2.058 0.976 -0.968

CC(C)/C=C(/Cl)C1CC1

Energy above the relaxed shape: 0.267 eV

22
positions, forces
C 0.853 2.097 -0.349 -1.425 0.025 -0.734
C -0.247 1.186 0.266 0.136 1.808 -0.479
C -1.221 2.071 1.057 -0.564 -0.139 0.665
C 0.399 0.178 1.120 -0.039 -1.972 0.386
C 0.301 -1.168 0.945 0.245 1.535 0.283
Cl 1.012 -2.187 2.169 0.033 -0.149 -0.031
C -0.353 -1.879 -0.164 0.243 -0.803 -0.268
C 0.509 -2.798 -1.045 -3.201 0.838 -0.633
C -0.115 -1.500 -1.586 1.676 0.467 0.000
H 1.488 1.507 -0.996 0.459 -0.010 0.082
H 1.387 2.612 0.427 0.530 0.030 0.339
H 0.392 2.881 -0.984 0.130 -0.399 0.315
H -0.823 0.753 -0.538 0.066 -0.412 -0.161
H -0.695 2.558 1.893 -0.133 -0.011 -0.278
H -2.026 1.455 1.523 0.476 0.416 -0.399
H -1.700 2.861 0.435 0.441 -0.608 0.311
H 0.976 0.505 1.988 -0.222 0.133 -0.225
H -1.328 -2.280 0.064 -0.156 -0.008 0.057
H 0.058 -3.726 -1.407 0.318 0.343 0.355
H 1.515 -2.783 -0.841 2.105 -0.075 0.305
H 0.598 -0.666 -1.809 -0.795 -0.876 0.359
H -0.932 -1.563 -2.271 -0.321 -0.134 -0.247

Nc1ccc(C=C=Cc2ccccc2)cc1

Energy above the relaxed shape: 0.563 eV

29
positions, forces
N -1.017 -1.053 5.282 0.965 0.419 -0.655
C -0.561 -1.195 3.977 1.901 -0.617 0.393
C 0.723 -1.779 3.763 -0.805 -0.063 -0.840
C 1.187 -1.895 2.464 0.227 -0.247 -0.322
C 0.453 -1.426 1.339 2.675 -1.042 -0.103
C 1.066 -1.588 -0.009 -0.860 0.707 -0.202
C 0.471 -1.135 -1.103 0.725 -0.735 0.977
C -0.143 -0.724 -2.169 -0.462 1.158 -1.403
C -0.018 0.675 -2.745 -0.094 -1.271 0.733
C -0.719 1.013 -3.903 -0.355 -2.011 0.629
C -0.628 2.260 -4.414 -0.655 2.088 -2.162
C 0.135 3.253 -3.843 1.513 -1.160 2.565
C 0.863 2.918 -2.640 -1.090 -0.175 -1.509
C 0.776 1.633 -2.109 -0.073 0.666 -0.489
C -0.715 -0.804 1.554 -0.594 -0.398 3.917
C -1.226 -0.717 2.889 -1.598 1.110 -1.607
H -1.987 -0.974 5.317 -1.639 0.125 0.361
H -0.664 -1.746 5.896 0.154 -0.487 0.526
H 1.260 -2.237 4.577 0.167 0.151 0.167
H 2.145 -2.383 2.251 -0.334 0.164 0.284
H 2.051 -2.029 -0.093 0.001 -0.076 0.096
H -0.793 -1.405 -2.732 0.212 0.188 0.264
H -1.354 0.268 -4.405 0.399 0.327 0.353
H -1.166 2.517 -5.346 0.269 -0.311 0.641
H 0.258 4.223 -4.245 -0.150 0.713 -0.467
H 1.484 3.644 -2.160 0.206 0.350 0.138
H 1.340 1.405 -1.219 -0.036 -0.238 0.122
H -1.254 -0.410 0.794 -1.645 1.140 -2.242
H -2.218 -0.221 3.039 0.976 -0.473 -0.162

C=CO[C@H](/C=C\CC(C)=O)P(C)C

Energy above the relaxed shape: 11.449 eV

30
positions, forces
C -1.599 -1.763 2.217 -0.336 -0.501 0.972
C -1.374 -0.447 1.931 -0.460 -7.483 -5.706
O -1.298 -0.044 0.549 -1.134 12.639 20.162
C -1.178 -0.591 -0.413 -2.123 -16.201 -16.737
C -0.269 -1.798 -0.548 6.684 1.667 0.508
C 1.071 -1.528 0.033 -4.587 -6.384 -7.341
C 1.593 -0.413 0.642 -0.214 2.360 1.409
C 2.791 0.191 0.012 5.610 -5.402 3.442
C 3.392 1.318 0.984 1.178 0.713 -5.446
O 3.603 -0.631 -0.579 -2.634 3.906 0.517
P -1.670 0.106 -1.987 2.976 1.125 -0.108
C -0.120 1.384 -1.874 -12.999 4.484 2.208
C -2.901 1.247 -1.422 -2.858 -6.954 0.755
H -1.530 -2.568 1.444 -0.150 0.959 0.789
H -1.921 -2.127 3.303 1.028 1.156 -2.468
H -1.488 0.176 2.651 -0.391 5.123 3.541
H -2.113 -1.482 -0.603 -0.380 1.167 0.604
H -0.324 -2.671 -1.328 -0.374 1.964 1.779
H 1.827 -2.239 -0.475 -0.932 0.895 1.632
H 1.021 0.487 0.672 -1.602 0.130 0.836
H 1.736 -0.909 1.632 1.018 1.717 0.233
H 4.477 1.350 0.397 -2.262 0.358 2.636
H 2.824 2.166 0.539 0.605 0.314 0.792
H 3.224 1.315 2.081 0.441 -0.696 -0.979
H -0.433 1.935 -2.675 0.196 1.830 -2.411
H -0.402 2.013 -1.014 0.935 -0.559 0.054
H 0.648 0.949 -1.964 10.691 -5.714 -0.877
H -2.912 1.780 -0.617 1.355 3.134 5.051
H -3.274 1.795 -2.107 -1.732 4.158 -5.442
H -3.980 0.718 -1.216 2.452 0.096 -0.407